## Conformers, calculated (gas phase, atoms numbered as in the SMILES, hydrogens last, ±0.1 kcal/mol)

### c1ccc(CN2CC[C@H](c3ccccc3)C2)cc1

conformer	shape	ΔE (kcal/mol)
1	C3-C4-C5-N6 -56°; C4-C5-N6-C7 176°; C8-C9-C10-C11 109°	0.00
2	C3-C4-C5-N6 55°; C4-C5-N6-C7 66°; C8-C9-C10-C11 -68°	0.14
3	C3-C4-C5-N6 -120°; C4-C5-N6-C7 66°; C8-C9-C10-C11 117°	0.19
4	C3-C4-C5-N6 131°; C4-C5-N6-C7 -67°; C8-C9-C10-C11 126°	0.52

### c1ccc(CN2CCCC2)cc1

conformer	shape	ΔE (kcal/mol)
1	C3-C4-C5-N6 -121°; C4-C5-N6-C7 66°	0.00
2	C3-C4-C5-N6 -90°; C4-C5-N6-C7 -61°	1.31
3	C3-C4-C5-N6 -50°; C4-C5-N6-C7 -72°	2.60
4	C3-C4-C5-N6 -90°; C4-C5-N6-C7 60°	4.29

### c1ccc(N2CC[C@H](C3CC3)C2)cc1

conformer	shape	ΔE (kcal/mol)
1	C3-C4-N5-C6 -2°; C7-C8-C9-C10 86°	0.00
2	C3-C4-N5-C6 15°; C7-C8-C9-C10 85°	0.19
3	C3-C4-N5-C6 -176°; C7-C8-C9-C10 -162°	0.63
4	C3-C4-N5-C6 -175°; C7-C8-C9-C10 27°	1.08

### C#C[C@H](N)C(=O)NCBr

conformer	shape	ΔE (kcal/mol)
1	C2-C3-N4-H12 39°; C2-C3-C5-O6 -85°; C3-C5-N7-C8 173°; C5-N7-C8-Br9 -89°	0.00
2	C2-C3-N4-H12 77°; C2-C3-C5-O6 -42°; C3-C5-N7-C8 170°; C5-N7-C8-Br9 -89°	0.04
3	C2-C3-N4-H12 73°; C2-C3-C5-O6 -32°; C3-C5-N7-C8 -174°; C5-N7-C8-Br9 89°; hydrogen bond N7-H···N4 2.13 Å	0.12
4	C2-C3-N4-H12 -68°; C2-C3-C5-O6 113°; C3-C5-N7-C8 -12°; C5-N7-C8-Br9 -78°	3.02
5	C2-C3-N4-H12 36°; C2-C3-C5-O6 -79°; C3-C5-N7-C8 -177°; C5-N7-C8-Br9 175°	3.81